**Bonds broken and formed (computed, isolated molecules, 298.15 K, bond dissociation enthalpies in kJ/mol, ±3 kJ/mol)**

COCNC(=O)c1cccc(C#N)c1 + Cl -> COCNC(=O)c1cc(Cl)cc(C#N)c1 + [H][H]
Broken: C-H in COCNC(=O)c1cccc(C#N)c1 475.2, Cl-H in Cl 431.1
Formed: C-Cl in COCNC(=O)c1cc(Cl)cc(C#N)c1 401.8, H-H in [H][H] 435.4
ΔH = 906.3 - 837.2 = 69.1 kJ/mol